Calculated reaction energies (isolated molecules, 298.15 K, from a machine-learned potential, ±3 kJ/mol)

reaction                                                                                                        type                                                            reaction enthalpy (kJ/mol)
CC(C)(C)C=CC(CBr)Cc1ccccc1 -> C=C(C=CC(C)(C)C)Cc1ccccc1 + hydrogen bromide (Br)                                 reverse of the addition of hydrogen bromide to the C=C bond     53.5
CC(C)(C)C=CC(Br)(CBr)Cc1ccccc1 -> C=C(C=CC(C)(C)C)Cc1ccccc1 + bromine (BrBr)                                    reverse of the addition of bromine to the C=C bond              108.0
C=C(C=CC(C)(C)CCl)Cc1ccccc1 + hydrogen chloride (Cl) -> C=C(C=CC(C)(C)C)Cc1ccccc1 + chlorine (ClCl)             reverse of the chlorination of a saturated carbon               119.7
C=C(C)C=CC(C)(C)C + toluene (Cc1ccccc1) -> C=C(C=CC(C)(C)C)Cc1ccccc1 + methane (C)                              reverse of the exchange of groups with methane                  -11.5
C=C(Cc1ccccc1)C(Br)CC(C)(C)C -> C=C(C=CC(C)(C)C)Cc1ccccc1 + hydrogen bromide (Br)                               reverse of the addition of hydrogen bromide to the C=C bond     48.5
C=C(C=CC(C)(C)C)Cc1ccc([N+](=O)[O-])cc1 + water (O) -> C=C(C=CC(C)(C)C)Cc1ccccc1 + nitric acid (O[N+](=O)[O-])  reverse of the nitration of the aromatic ring with nitric acid  130.9
C=C(C=CC(C)(C)C)Cc1ccccc1Cl + hydrogen chloride (Cl) -> C=C(C=CC(C)(C)C)Cc1ccccc1 + chlorine (ClCl)             reverse of the chlorination of the aromatic ring                123.5
C=C(Cc1ccccc1)CC(Cl)C(C)(C)C -> C=C(C=CC(C)(C)C)Cc1ccccc1 + hydrogen chloride (Cl)                              reverse of the addition of hydrogen chloride to the C=C bond    50.2
CC(C)C1C=C(CCl)CCC1 -> C=C(C=CC(C)C)CCl + ethylene (C=C)                                                        reverse of the Diels-Alder reaction with ethylene               168.5
CC(C)C=CC(Br)(CCl)CBr -> C=C(C=CC(C)C)CCl + bromine (BrBr)                                                      reverse of the addition of bromine to the C=C bond              102.8
C=C(CCl)C(Br)CC(C)C -> C=C(C=CC(C)C)CCl + hydrogen bromide (Br)                                                 reverse of the addition of hydrogen bromide to the C=C bond     55.9
CC(C)C=CC(C)(O)CCl -> C=C(C=CC(C)C)CCl + water (O)                                                              reverse of the addition of water to the C=C bond                47.0
C=C(C=CC(C)C)CO + hydrogen chloride (Cl) -> C=C(C=CC(C)C)CCl + water (O)                                        reverse of the exchange of chlorine for hydroxyl                -24.6
CC(C)C=CC(C)CCl -> C=C(C=CC(C)C)CCl + hydrogen ([H][H])                                                         reverse of the hydrogenation of the C=C bond                    111.5
C=C(C=CC(C)(C)Cl)CCl + hydrogen chloride (Cl) -> C=C(C=CC(C)C)CCl + chlorine (ClCl)                             reverse of the chlorination of a saturated carbon               134.9
C=C(CCl)C(Br)C(Br)C(C)C -> C=C(C=CC(C)C)CCl + bromine (BrBr)                                                    reverse of the addition of bromine to the C=C bond              94.6